Calculated heats of reaction (isolated molecules, 298.15 K, ±0.6 kcal/mol):

reaction: type | reaction enthalpy (kcal/mol) | Gibbs energy of reaction (kcal/mol)
- CCc1ncc(C)cn1 + C → CC + Cc1cnc(C)nc1: exchange of groups with methane | 2.5 | 1.3
- CCc1ncc(C)cn1 + ClCl → Cc1cnc(C(C)Cl)nc1 + Cl: chlorination of a saturated carbon | -29.0 | -28.1
- CCc1ncc(C)cn1 + ClCl → Cc1cnc(CCCl)nc1 + Cl: chlorination of a saturated carbon | -28.7 | -27.9
- CCc1ncc(C)cn1 + O[N+](=O)[O-] → CCc1ncc(C)c([N+](=O)[O-])n1 + O: nitration of the aromatic ring with nitric acid | -27.0 | -25.1
- CCc1ncc(C)cn1 + ClCl → CCc1ncc(C)c(Cl)n1 + Cl: chlorination of the aromatic ring | -32.2 | -31.0
- C=CC1CCCC1N + O → NC1CCCC1CCO: addition of water to the C=C bond | -11.1 | 1.1
- C=CC1CCCC1N + Cl → CC(Cl)C1CCCC1N: addition of hydrogen chloride to the C=C bond | -17.9 | -6.4
- C=CC1CCCC1N + ClCl → C=CC1CCC(Cl)C1N + Cl: chlorination of a saturated carbon | -32.4 | -31.7
- C=CC1CCCC1N + Cl → NC1CCCC1CCCl: addition of hydrogen chloride to the C=C bond | -14.3 | -3.3
- C=CC1CCCC1N + [H][H] → CCC1CCCC1N: hydrogenation of the C=C bond | -29.0 | -20.3
- C=CC1CCCC1N + C=CC=C → NC1CCCC1C1CC=CCC1: Diels-Alder reaction with 1,3-butadiene | -38.3 | -22.8
- C=CC1CCCC1N + ClCl → C=CC1(Cl)CCCC1N + Cl: chlorination of a saturated carbon | -32.5 | -31.0
- C=CC1CCCC1N + Br → NC1CCCC1CCBr: addition of hydrogen bromide to the C=C bond | -16.3 | -5.4
- O=C(O)CC(Cl)CCCO + ClCl → O=C(O)CC(Cl)CC(Cl)CO + Cl: chlorination of a saturated carbon | -29.9 | -30.1
- O=C(O)CC(Cl)CCCO + ClCl → O=C(O)C(Cl)C(Cl)CCCO + Cl: chlorination of a saturated carbon | -22.8 | -23.6
- O=C(O)CC(Cl)CCCO → O=C(O)C=CCCCO + Cl: loss of hydrogen chloride | 14.7 | 2.7
- O=C(O)CC(Cl)CCCO → O=CCCC(Cl)CC(=O)O + [H][H]: loss of hydrogen from the alcohol | 17.4 | 7.5
- O=C(O)CC(Cl)CCCO + O → O=C(O)CC(O)CCCO + Cl: exchange of chlorine for hydroxyl | 4.2 | 4.2
- O=C(O)CC(Cl)CCCO → O=C(O)CC=CCCO + Cl: loss of hydrogen chloride | 14.7 | 3.1
- O=C(O)CC(Cl)CCCO → C=CCC(Cl)CC(=O)O + O: loss of water | 9.5 | -2.6
- O=C(O)CC(Cl)CCCO → CC(Cl)CCCO + O=C=O: loss of carbon dioxide | -6.9 | -18.5
- CSCOC(=O)C(N)O + ClCl → NC(O)C(=O)OCSCCl + Cl: chlorination of a saturated carbon | -26.5 | -25.2
- CSCOC(=O)C(N)O + C → CC(N)O + CSCOC=O: exchange of groups with methane | 8.0 | 5.5
- CSCOC(=O)C(N)O + O → CSCO + NC(O)C(=O)O: hydrolysis of the C(=O)-O bond | 1.7 | 0.6
- CSCOC(=O)C(N)O + ClCl → CSC(Cl)OC(=O)C(N)O + Cl: chlorination of a saturated carbon | -24.8 | -24.4
- CSCOC(=O)C(N)O + C → CSCOC(C)=O + NCO: exchange of groups with methane | 4.6 | 1.5
- CSCOC(=O)C(N)O → CSCOC(=O)C(N)=O + [H][H]: loss of hydrogen from the alcohol | 5.9 | -3.2
- CSCOC(=O)C(N)O + OO → CS(=O)COC(=O)C(N)O + O: oxidation of the sulfur atom with hydrogen peroxide | -47.7 | -46.4